## Conformers of C[C@@H]1CSC[C@@H](OCc2cncnn2)[C@@H]1Cl (computed, isolated molecules, atoms numbered as in the SMILES, hydrogens last, from a machine-learned potential, ±0.4 kJ/mol)

conformer: shape, ΔE (kJ/mol)
1: C5-C6-O7-C8 -75°; C6-O7-C8-C9 167°; O7-C8-C9-C10 -38°; C1 on C2 equatorial; O7 on C6 axial; Cl16 on C15 axial, 0.0
2: C5-C6-O7-C8 -58°; C6-O7-C8-C9 -170°; O7-C8-C9-C10 -2°; C1 on C2 equatorial; O7 on C6 axial; Cl16 on C15 axial, 0.3
3: C5-C6-O7-C8 -91°; C6-O7-C8-C9 -76°; O7-C8-C9-C10 -57°; C1 on C2 axial; O7 on C6 equatorial; Cl16 on C15 equatorial, 2.6
4: C5-C6-O7-C8 -87°; C6-O7-C8-C9 -167°; O7-C8-C9-C10 26°; C1 on C2 axial; O7 on C6 equatorial; Cl16 on C15 equatorial, 4.2
5: C5-C6-O7-C8 -144°; C6-O7-C8-C9 76°; O7-C8-C9-C10 52°; C1 on C2 equatorial; O7 on C6 axial; Cl16 on C15 axial, 4.7